Bond strengths of CC(=O)CC#CCc1ccccc1 (calculated, isolated molecules, 298.15 K, from a machine-learned potential, ±2 kJ/mol):

bond,radicals formed,bond dissociation enthalpy (kJ/mol)
C-C,[CH3] + O=[C]CC#CCc1ccccc1,361.0
C-C,C[C]=O + [CH2]C#CCc1ccccc1,299.8
C-C,[CH2]C(C)=O + [C]#CCc1ccccc1,495.9
C-C,[C]#CCC(C)=O + [CH2]c1ccccc1,471.2
C-C,[CH2]C#CCC(C)=O + [c]1ccccc1,381.1
C-H,[CH2]C(=O)CC#CCc1ccccc1 + [H],401.1
C-H,CC(=O)[CH]C#CCc1ccccc1 + [H],356.5
C-H,CC(=O)CC#C[CH]c1ccccc1 + [H],331.2
C-H,CC(=O)CC#CCc1[c]cccc1 + [H],472.7
C-H,CC(=O)CC#CCc1c[c]ccc1 + [H],471.2
C-H,CC(=O)CC#CCc1cc[c]cc1 + [H],472.9